## Reaction enthalpies from bond strengths, computed (gas phase, 298.15 K, bond dissociation enthalpies in kJ/mol, from a machine-learned potential, ±2 kJ/mol)

CC(CCF)OC(=O)CS + bromine (BrBr) -> FCCBr + CC(Br)OC(=O)CS: ΔH -10 kJ/mol
  broken: C-C in CC(CCF)OC(=O)CS 378, Br-Br in bromine (BrBr) 192
  formed: C-Br in FCCBr 293, C-Br in CC(Br)OC(=O)CS 287